## Enthalpies of homolysis (calculated, gas phase, 298.15 K, ±2 kJ/mol)

### CC(=O)OC1CCN(Cc2ccccc2)C(=O)C1

bond: radicals formed; enthalpy of homolysis (kJ/mol)
- C-N: CC(=O)OC1CC[N]C(=O)C1 + [CH2]c1ccccc1; 346
- C-H: CC(=O)OC1CCN([CH]c2ccccc2)C(=O)C1 + [H]; 372
- C-O: CC([O])=O + O=C1C[CH]CCN1Cc1ccccc1; 380
- C-H: CC(=O)OC1C[CH]N(Cc2ccccc2)C(=O)C1 + [H]; 382
- C-C: [CH3] + O=[C]OC1CCN(Cc2ccccc2)C(=O)C1; 397
- C-H: CC(=O)OC1[CH]C(=O)N(Cc2ccccc2)CC1 + [H]; 403
- C-C: [CH2]N1CCC(OC(C)=O)CC1=O + [c]1ccccc1; 408
- C-H: [CH2]C(=O)OC1CCN(Cc2ccccc2)C(=O)C1 + [H]; 414
- C-H: CC(=O)O[C]1CCN(Cc2ccccc2)C(=O)C1 + [H]; 420
- C-H: CC(=O)OC1[CH]CN(Cc2ccccc2)C(=O)C1 + [H]; 422
- C-O: C[C]=O + [O]C1CCN(Cc2ccccc2)C(=O)C1; 426
- C-H: CC(=O)OC1CCN(Cc2[c]cccc2)C(=O)C1 + [H]; 471
- C-H: CC(=O)OC1CCN(Cc2c[c]ccc2)C(=O)C1 + [H]; 471
- C-H: CC(=O)OC1CCN(Cc2cc[c]cc2)C(=O)C1 + [H]; 472

### COC(=O)N1CCC(C)C1

- C-O: [CH3] + CC1CCN(C([O])=O)C1; 360
- C-C: COC(=O)N1C[CH]CC1 + [CH3]; 373
- C-H: COC(=O)N1[CH]CC(C)C1 + [H]; 386
- C-H: COC(=O)N1[CH]C(C)CC1 + [H]; 386
- C-N: CO[C]=O + CC1CC[N]C1; 404
- C-H: COC(=O)N1CC[C](C)C1 + [H]; 406
- C-H: [CH2]OC(=O)N1CCC(C)C1 + [H]; 414
- C-O: C[O] + CC1CCN([C]=O)C1; 414
- C-H: COC(=O)N1C[CH]C(C)C1 + [H]; 416
- C-H: [CH2]C1CCN(C(=O)OC)C1 + [H]; 425

### C=CCCS

- C-C: [CH2]C=C + [CH2]S; 290
- C-S: [CH2]CC=C + [SH]; 315
- C-H: C=C[CH]CS + [H]; 357
- S-H: C=CCC[S] + [H]; 367
- C-H: C=CC[CH]S + [H]; 391
- C-C: [CH]=C + [CH2]CS; 418
- C-H: C=[C]CCS + [H]; 451
- C-H: [CH]=CCCS + [H]; 467